Calculated conformers (gas phase, atoms numbered as in the SMILES, hydrogens last, ±0.4 kJ/mol):

CCOCc1nn[nH]c1C(=O)OB(O)OC:

conformer: shape, ΔE (kJ/mol)
1: C1-C2-O3-C4 -177°; C2-O3-C4-C5 164°; O3-C4-C5-N6 114°; N8-C9-C10-O11 -5°; C9-C10-O12-B13 172°; hydrogen bond O14-H···O11 1.91 Å, 0.0
2: C1-C2-O3-C4 178°; C2-O3-C4-C5 70°; O3-C4-C5-N6 -107°; N8-C9-C10-O11 0°; C9-C10-O12-B13 -174°; hydrogen bond O14-H···O11 1.93 Å, 1.9
3: C1-C2-O3-C4 -179°; C2-O3-C4-C5 -174°; O3-C4-C5-N6 -105°; N8-C9-C10-O11 -176°; C9-C10-O12-B13 180°; hydrogen bond O14-H···O11 1.89 Å, 3.2
4: C1-C2-O3-C4 -78°; C2-O3-C4-C5 -76°; O3-C4-C5-N6 -77°; N8-C9-C10-O11 1°; C9-C10-O12-B13 178°; hydrogen bond O14-H···O11 1.90 Å, 6.5
5: C1-C2-O3-C4 -172°; C2-O3-C4-C5 177°; O3-C4-C5-N6 -106°; N8-C9-C10-O11 -8°; C9-C10-O12-B13 -82°, 27.1

CCOCc1nncc(F)c1/C(=N/OC#Cc1cn[nH]c1)NC:

1: C1-C2-O3-C4 -176°; C2-O3-C4-C5 156°; O3-C4-C5-N6 133°; C9-C11-C12-N13 112°; C12-N13-O14-C15 -155°, 0.0
2: C1-C2-O3-C4 -177°; C2-O3-C4-C5 158°; O3-C4-C5-N6 132°; C9-C11-C12-N13 112°; C12-N13-O14-C15 -149°, 3.7
3: C1-C2-O3-C4 70°; C2-O3-C4-C5 151°; O3-C4-C5-N6 131°; C9-C11-C12-N13 111°; C12-N13-O14-C15 -172°, 5.8
4: C1-C2-O3-C4 80°; C2-O3-C4-C5 76°; O3-C4-C5-N6 -115°; C9-C11-C12-N13 -108°; C12-N13-O14-C15 173°, 12.6
5: C1-C2-O3-C4 67°; C2-O3-C4-C5 -98°; O3-C4-C5-N6 124°; C9-C11-C12-N13 109°; C12-N13-O14-C15 -177°, 13.7